**Reaction enthalpies from bond strengths (computed, isolated molecules, 298.15 K, bond dissociation enthalpies in kcal/mol, ±0.5 kcal/mol)**

CCn1cc(F)cn1 + [H][H] (hydrogen) -> Fc1cn[nH]c1 + CC (ethane); broken N-C in CCn1cc(F)cn1 91.8, H-H in [H][H] (hydrogen) 104.1; formed N-H in Fc1cn[nH]c1 104.4, C-H in CC (ethane) 101.0; ΔH 195.9 - 205.4 = -9.5 kcal/mol